Bond lengths and angles of CO[C@@H]1C[C@@H](/C=N\O)CN[C@@H]1N(C)C, computed (isolated molecules, atoms numbered as in the SMILES, hydrogens last):

bond,length (Å)
C1-O2,1.412
O2-C3,1.414
C3-C4,1.527
C4-C5,1.531
C5-C6,1.494
C6=N7,1.277
N7-O8,1.409
C5-C9,1.530
C9-N10,1.454
N10-C11,1.456
C11-N12,1.451
N12-C13,1.456
N12-C14,1.451
C11-C3,1.531
C1-H15,1.093
C1-H16,1.086
C1-H17,1.095
C3-H18,1.097
C4-H19,1.089
C4-H20,1.094
C5-H21,1.092
C6-H22,1.085
O8-H23,0.959
C9-H24,1.090
C9-H25,1.096
N10-H26,1.014
C11-H27,1.108
C13-H28,1.089
C13-H29,1.102
C13-H30,1.085
C14-H31,1.102
C14-H32,1.088
C14-H33,1.087

angle,value (degrees)
C1-O2-C3,113.6
O2-C3-C4,112.7
O2-C3-C11,107.2
C4-C3-C11,108.8
C3-C4-C5,110.6
C4-C5-C6,110.7
C4-C5-C9,108.9
C6-C5-C9,111.3
C5-C6-N7,126.9
C6-N7-O8,111.0
C5-C9-N10,113.7
C9-N10-C11,112.9
N10-C11-N12,107.6
N10-C11-C3,111.8